Calculated conformers (isolated molecules, atoms numbered as in the SMILES, hydrogens last, from a machine-learned potential, ±0.1 kcal/mol)

**CP(C)/C(O)=C/C(=O)CB(O)O**

conformer: shape | relative energy (kcal/mol)
1: C1-P2-C4-O5 -56°; P2-C4-O5-H19 -176°; C4-C6-C7-O8 0°; C6-C7-C9-B10 139°; C7-C9-B10-O11 27°; hydrogen bond O5-H···O8 1.64 Å; hydrogen bond O11-H···O8 1.92 Å | 0.00
2: C1-P2-C4-O5 -48°; P2-C4-O5-H19 -180°; C4-C6-C7-O8 0°; C6-C7-C9-B10 -136°; C7-C9-B10-O11 153°; hydrogen bond O5-H···O8 1.66 Å; hydrogen bond O12-H···O8 1.94 Å | 0.46
3: C1-P2-C4-O5 54°; P2-C4-O5-H19 -179°; C4-C6-C7-O8 -1°; C6-C7-C9-B10 -74°; C7-C9-B10-O11 -157°; hydrogen bond O5-H···O8 1.65 Å | 6.15
4: C1-P2-C4-O5 49°; P2-C4-O5-H19 -180°; C4-C6-C7-O8 0°; C6-C7-C9-B10 81°; C7-C9-B10-O11 123°; hydrogen bond O5-H···O8 1.66 Å | 7.64

**CP(C)/C(O)=C\C(=O)CB(O)O**

1: C1-P2-C4-O5 7°; P2-C4-O5-H19 173°; C4-C6-C7-O8 9°; C6-C7-C9-B10 135°; C7-C9-B10-O11 28°; hydrogen bond O11-H···O8 1.91 Å | 0.00
2: C1-P2-C4-O5 8°; P2-C4-O5-H19 173°; C4-C6-C7-O8 9°; C6-C7-C9-B10 132°; C7-C9-B10-O11 27°; hydrogen bond O11-H···O8 1.92 Å | 3.07

**CP(C)/C(O)=C/C(=O)CC(=O)O**

1: C1-P2-C4-O5 156°; P2-C4-O5-H19 176°; C4-C6-C7-O8 0°; C6-C7-C9-C10 139°; C7-C9-C10-O11 -147°; hydrogen bond O5-H···O8 1.66 Å; hydrogen bond O12-H···O8 1.77 Å | 0.00
2: C1-P2-C4-O5 45°; P2-C4-O5-H19 179°; C4-C6-C7-O8 0°; C6-C7-C9-C10 -148°; C7-C9-C10-O11 152°; hydrogen bond O5-H···O8 1.69 Å; hydrogen bond O12-H···O8 1.76 Å | 0.88
3: C1-P2-C4-O5 49°; P2-C4-O5-H19 180°; C4-C6-C7-O8 0°; C6-C7-C9-C10 180°; C7-C9-C10-O11 -180°; hydrogen bond O5-H···O8 1.71 Å; hydrogen bond O12-H···O8 1.72 Å | 1.16
4: C1-P2-C4-O5 47°; P2-C4-O5-H19 180°; C4-C6-C7-O8 -1°; C6-C7-C9-C10 -51°; C7-C9-C10-O11 95°; hydrogen bond O5-H···O8 1.68 Å | 1.45
5: C1-P2-C4-O5 55°; P2-C4-O5-H19 -179°; C4-C6-C7-O8 1°; C6-C7-C9-C10 72°; C7-C9-C10-O11 0°; hydrogen bond O5-H···O8 1.68 Å | 1.64

**CP(C)/C(O)=C\C(=O)CC(=O)O**

1: C1-P2-C4-O5 105°; P2-C4-O5-H19 175°; C4-C6-C7-O8 11°; C6-C7-C9-C10 -64°; C7-C9-C10-O11 27° | 0.00
2: C1-P2-C4-O5 6°; P2-C4-O5-H19 -7°; C4-C6-C7-O8 9°; C6-C7-C9-C10 65°; C7-C9-C10-O11 -4° | 0.64
3: C1-P2-C4-O5 -42°; P2-C4-O5-H19 -178°; C4-C6-C7-O8 179°; C6-C7-C9-C10 73°; C7-C9-C10-O11 -6° | 0.65
4: C1-P2-C4-O5 46°; P2-C4-O5-H19 -180°; C4-C6-C7-O8 164°; C6-C7-C9-C10 -158°; C7-C9-C10-O11 160°; hydrogen bond O12-H···O8 1.70 Å | 1.75
5: C1-P2-C4-O5 53°; P2-C4-O5-H19 0°; C4-C6-C7-O8 -164°; C6-C7-C9-C10 161°; C7-C9-C10-O11 -163°; hydrogen bond O12-H···O8 1.69 Å | 3.53